Geometry, computed (gas phase, Å, at the energy minimum)

28
C14H11F3
C -2.6944 2.8825 2.8188
F 1.0603 -3.7548 -3.4332
C 0.6043 -1.4199 -2.0652
C -0.1289 2.2018 0.2035
H -0.5234 -1.6402 1.6189
H -0.7122 2.7424 -0.5322
H 1.7628 2.9891 -0.6656
C -0.7058 0.8893 0.6144
H -2.1276 -0.1384 1.7847
C -0.2301 -1.5759 0.5806
F 0.2788 -4.9401 -1.8111
C 0.2037 -0.2735 -1.3917
H 0.2222 0.6788 -1.9018
H 1.9714 1.5299 0.4033
C -0.2378 -0.3349 -0.0672
F 2.3020 -4.2186 -1.7378
H -3.1167 3.7102 3.3321
C 0.5849 -2.6449 -1.4112
H 0.9259 -1.3622 -3.0943
C -2.2085 1.9471 2.2276
C -1.6790 0.8175 1.5468
C 0.1744 -2.7225 -0.0836
H 0.4373 4.1198 1.1702
H 0.1768 -3.6744 0.4278
C 1.3626 2.3795 0.1301
C 1.0538 -3.8883 -2.1037
C 0.5802 3.0517 1.2208
H 0.6632 2.6490 2.2187

Structure: C#C/C=C(/c1ccc(C(F)(F)F)cc1)C1CC1

25
C13H11F
C -0.9088 -0.2097 0.0556
C -1.2650 -0.7469 -1.1855
C 1.3858 0.5109 -0.7986
H -3.4100 -1.6188 1.9045
H -2.6707 -1.9679 -2.2821
H 3.6002 0.6786 -0.7941
C -3.1372 -1.8435 -0.2022
C 1.3773 2.5648 1.2666
C -2.3837 -1.5582 -1.3254
C 0.2639 0.6812 0.1700
H 2.2956 -1.1088 -2.0238
C 2.7684 0.2098 -0.2917
H 2.8821 0.1007 0.7759
C -2.8084 -1.3527 1.0484
C 1.9913 -0.8473 -1.0218
C 0.2931 1.6610 1.0980
C -1.6907 -0.5381 1.1683
H -0.5591 1.8123 1.7479
H 3.0637 4.0502 1.5864
C 2.2722 3.3582 1.4408
H 1.3371 1.1598 -1.6647
H -0.6630 -0.5223 -2.0541
H 1.5903 -1.6638 -0.4392
F -4.2148 -2.6352 -0.3258
H -1.4095 -0.1742 2.1464

Structure: C#C/C=C(/c1ccc(F)cc1)C1CC1